## Geometry (calculated, isolated molecules, Å, at the energy minimum)

### C#C[C@H]1CC[C@H]2[C@@H](CC[C@@H]2S(N)(=O)=O)C1, C11H17NO2S

Rotational constants (GHz): 1.278, 0.296, 0.263

32
C#C[C@H]1CC[C@H]2[C@@H](CC[C@@H]2S(N)(=O)=O)C1 C11H17NO2S
C -2.8385 -0.9034 -4.2060
C -2.0130 -0.9400 -3.3275
C -1.0221 -0.9545 -2.2524
C -0.0342 0.2137 -2.4049
C 1.0056 0.2394 -1.2850
C 0.2900 0.2609 0.0520
C -0.6422 -0.9381 0.2090
C -1.0790 -0.8247 1.6620
C 0.2278 -0.4765 2.3984
C 1.1328 0.1928 1.3325
S 1.6752 1.8098 1.8068
N 2.5899 1.5141 3.1468
O 0.5352 2.5648 2.2286
O 2.5452 2.2971 0.7811
C -1.7031 -0.9406 -0.8731
H -3.5621 -0.8763 -4.9819
H -0.4543 -1.8877 -2.3333
H 0.4520 0.1469 -3.3780
H -0.6011 1.1481 -2.3961
H 1.6359 -0.6544 -1.3414
H 1.6584 1.1049 -1.3928
H -0.3349 1.1613 0.1048
H -0.0332 -1.8467 0.1020
H -1.5432 -1.7306 2.0490
H -1.7965 -0.0078 1.7617
H 0.7170 -1.3748 2.7706
H 0.0528 0.1778 3.2495
H 2.0492 -0.3739 1.1622
H 2.2184 1.9995 3.9506
H 3.5592 1.7406 2.9761
H -2.3196 -0.0410 -0.7889
H -2.3676 -1.8008 -0.7825

### C#C[C@H]1CC[C@@H]2[C@H](CC[C@H]2S(N)(=O)=O)C1, C11H17NO2S

Rotational constants (GHz): 1.128, 0.333, 0.303

32
C#C[C@H]1CC[C@@H]2[C@H](CC[C@H]2S(N)(=O)=O)C1 C11H17NO2S
C -0.6869 3.4185 2.3062
C -1.1459 2.3092 2.1867
C -1.6949 0.9598 2.0190
C -2.3522 0.8079 0.6352
C -1.3359 0.8307 -0.5063
C -0.2930 -0.2427 -0.2545
C 0.4013 -0.0512 1.0929
C 1.4984 -1.1044 1.0480
C 2.0373 -1.0054 -0.3930
C 0.8992 -0.3451 -1.2123
S 0.4751 -1.2624 -2.6653
N 1.8765 -1.2378 -3.5361
O 0.2298 -2.6212 -2.2887
O -0.5010 -0.5109 -3.3932
C -0.6002 -0.1043 2.2288
H -0.2917 4.3970 2.4199
H -2.4635 0.8226 2.7824
H -2.8834 -0.1474 0.6201
H -3.0943 1.5941 0.4989
H -0.8473 1.8088 -0.5457
H -1.8369 0.6751 -1.4609
H -0.7879 -1.2223 -0.2276
H 0.8677 0.9418 1.0888
H 1.0606 -2.0905 1.2176
H 2.2781 -0.9514 1.7927
H 2.3009 -1.9836 -0.7896
H 2.9270 -0.3810 -0.4400
H 1.1840 0.6432 -1.5760
H 1.7478 -0.7319 -4.4007
H 2.2199 -2.1753 -3.6892
H -0.1150 0.0504 3.1935
H -1.0736 -1.0903 2.2483

### C#C[C@H]1CC[C@@H]2[C@H](CC[C@@H]2S(N)(=O)=O)C1, C11H17NO2S

Rotational constants (GHz): 0.929, 0.410, 0.364

32
C#C[C@H]1CC[C@@H]2[C@H](CC[C@@H]2S(N)(=O)=O)C1 C11H17NO2S
C -1.0040 -3.0895 -1.9873
C -1.0207 -2.8164 -0.8128
C -1.0181 -2.4528 0.6072
C 0.4223 -2.3089 1.1295
C 1.1514 -1.1111 0.5212
C 0.3291 0.1403 0.7935
C -1.0845 0.0246 0.2263
C -1.6500 1.4131 0.4832
C -0.4948 2.3443 0.0803
C 0.8040 1.5331 0.3230
S 1.8085 1.4587 -1.1416
N 2.0536 3.0560 -1.4804
O 1.0311 0.9053 -2.2088
O 3.0782 0.9054 -0.7846
C -1.8141 -1.1549 0.8382
H -0.9853 -3.3301 -3.0210
H -1.5042 -3.2621 1.1564
H 0.3742 -2.1898 2.2157
H 0.9733 -3.2271 0.9272
H 1.2636 -1.2587 -0.5544
H 2.1538 -1.0276 0.9401
H 0.2238 0.2341 1.8827
H -1.0006 -0.1293 -0.8544
H -1.8776 1.5223 1.5470
H -2.5602 1.6237 -0.0763
H -0.5840 2.5930 -0.9764
H -0.4828 3.2799 0.6340
H 1.4606 2.0002 1.0557
H 3.0376 3.2773 -1.4318
H 1.6488 3.3040 -2.3715
H -2.8176 -1.2575 0.4228
H -1.9154 -0.9995 1.9172

### OB(O)c1ccc(CF)cc1, C7H8BFO2

Rotational constants (GHz): 3.174, 0.511, 0.457

19
OB(O)c1ccc(CF)cc1 C7H8BFO2
O -0.4726 -2.3680 -2.6110
B -0.3960 -1.0169 -2.4718
O -0.5092 -0.2545 -3.5998
C -0.1820 -0.4320 -1.0357
C -0.1737 0.9437 -0.7788
C 0.0138 1.4376 0.5046
C 0.2063 0.5615 1.5710
C 0.4412 1.0943 2.9484
F 1.7804 1.4459 3.1043
C 0.2021 -0.8102 1.3311
C 0.0077 -1.2994 0.0458
H -0.5954 -2.6228 -3.5278
H -0.4240 0.6851 -3.4441
H -0.3249 1.6545 -1.5829
H 0.0123 2.5048 0.6835
H -0.1478 1.9918 3.1329
H 0.2123 0.3457 3.7052
H 0.3501 -1.4954 2.1556
H -0.0006 -2.3658 -0.1304

### CC(C)c1csc(/C=C/[C@@]23CCCCC[C@H]2CCCCC3)n1, C20H31NS

Rotational constants (GHz): 0.350, 0.165, 0.146

53
CC(C)c1csc(/C=C/[C@@]23CCCCC[C@H]2CCCCC3)n1 C20H31NS
C 0.4900 4.8468 0.6399
C 0.6976 4.7442 -0.8692
C -0.6425 4.7719 -1.6021
C 1.4552 3.4964 -1.2163
C 2.6405 3.4403 -1.8931
S 3.1307 1.8120 -2.0888
C 1.7085 1.2975 -1.2458
C 1.4508 -0.1196 -1.0265
C 0.3856 -0.5491 -0.3385
C -0.0061 -1.9900 -0.1275
C 1.2288 -2.9172 -0.0628
C 2.3128 -2.6321 0.9780
C 1.8714 -2.4331 2.4264
C 1.0778 -1.1430 2.6308
C -0.4193 -1.2678 2.3433
C -0.8269 -2.1884 1.1859
C -2.3580 -2.1617 1.0538
C -2.9819 -0.9955 0.2842
C -3.1387 -1.3085 -1.1986
C -1.8304 -1.4634 -1.9626
C -0.8071 -2.4435 -1.3821
N 0.9372 2.2776 -0.8551
H -0.0926 3.9966 0.9926
H -0.0472 5.7621 0.8881
H 1.4414 4.8502 1.1705
H 1.2996 5.5930 -1.2024
H -1.2442 3.9131 -1.3061
H -1.1926 5.6803 -1.3569
H -0.5023 4.7333 -2.6818
H 3.2241 4.2591 -2.2777
H 2.1682 -0.8109 -1.4518
H -0.2768 0.2169 0.0479
H 0.8464 -3.9318 0.0840
H 1.7131 -2.9253 -1.0431
H 2.8685 -1.7390 0.6819
H 3.0236 -3.4609 0.9334
H 2.7733 -2.3917 3.0399
H 1.3003 -3.2961 2.7816
H 1.5189 -0.3677 2.0009
H 1.1941 -0.7987 3.6601
H -0.9107 -1.6654 3.2351
H -0.8411 -0.2701 2.1924
H -0.5941 -3.2078 1.5082
H -2.7022 -3.0903 0.5917
H -2.7538 -2.1764 2.0719
H -3.9712 -0.7899 0.6972
H -2.4024 -0.0791 0.4221
H -3.7172 -2.2335 -1.2866
H -3.7304 -0.5271 -1.6802
H -1.3560 -0.4857 -2.0726
H -2.0672 -1.7955 -2.9761
H -0.0671 -2.6268 -2.1646
H -1.2787 -3.4087 -1.1725

### CC(C)c1csc(/C=C/[C@@]23CCCCC[C@@H]2CCCCC3)n1, C20H31NS

Rotational constants (GHz): 0.399, 0.132, 0.122

53
CC(C)c1csc(/C=C/[C@@]23CCCCC[C@@H]2CCCCC3)n1 C20H31NS
C -0.2502 4.9428 -3.4297
C -0.7825 5.2630 -2.0345
C 0.3124 5.8793 -1.1668
C -1.3308 4.0259 -1.3867
C -2.6243 3.8190 -1.0099
S -2.8043 2.2648 -0.3074
C -1.1109 1.9795 -0.5608
C -0.4373 0.7492 -0.1704
C -1.0334 -0.2771 0.4466
C -0.4202 -1.5610 0.9498
C -1.3619 -2.7168 0.5405
C -1.6882 -2.8177 -0.9509
C -0.7337 -3.7034 -1.7509
C 0.7383 -3.5508 -1.3642
C 1.1599 -2.1169 -1.0295
C 1.0317 -1.7360 0.4564
C 1.8787 -2.6810 1.3300
C 2.6473 -1.9540 2.4338
C 1.8003 -1.4460 3.5944
C 0.5689 -0.6377 3.1935
C -0.4942 -1.4871 2.4954
N -0.4822 2.9736 -1.1289
H 0.5381 4.1940 -3.3618
H 0.1622 5.8376 -3.8952
H -1.0379 4.5508 -4.0718
H -1.6056 5.9757 -2.1247
H 0.7018 6.7851 -1.6316
H -0.0646 6.1334 -0.1768
H 1.1320 5.1717 -1.0471
H -3.4604 4.4902 -1.1100
H 0.6134 0.7372 -0.4262
H -2.0975 -0.1889 0.6645
H -2.2908 -2.5681 1.0985
H -0.9432 -3.6603 0.9035
H -2.7017 -3.2030 -1.0734
H -1.6986 -1.8123 -1.3771
H -0.8579 -3.4756 -2.8118
H -1.0200 -4.7503 -1.6268
H 0.9594 -4.1945 -0.5106
H 1.3518 -3.9288 -2.1833
H 0.6050 -1.4115 -1.6528
H 2.2129 -1.9888 -1.2902
H 1.5060 -0.7557 0.5546
H 2.6100 -3.1754 0.6868
H 1.2695 -3.4813 1.7597
H 3.4166 -2.6189 2.8325
H 3.1760 -1.1114 1.9775
H 1.4625 -2.3004 4.1890
H 2.4325 -0.8450 4.2515
H 0.1345 -0.2093 4.0982
H 0.8510 0.2102 2.5629
H -1.4894 -1.1130 2.7480
H -0.4509 -2.5049 2.8946